Proton affinities (computed, gas phase, 298.15 K, ±2 kJ/mol)

C#Cc1cc(C(=O)O)c(Cc2ccccc2)o1:

{"ion_formed": "C#Cc1cc(C(O)=[OH+])c(Cc2ccccc2)o1", "atom": "O", "proton_affinity_kj_per_mol": 865.1}

COC(=O)C(=O)NNc1cc(N=CC2CC2(Cl)C(C)=O)ncn1:

{"ion_formed": "COC(=O)C(=O)NNc1cc(N=CC2CC2(Cl)C(C)=O)[nH+]cn1", "atom": "N", "proton_affinity_kj_per_mol": 959.5}
{"ion_formed": "COC(=O)C(=O)NNc1cc([NH+]=CC2CC2(Cl)C(C)=O)ncn1", "atom": "N", "proton_affinity_kj_per_mol": 946.3}
{"ion_formed": "COC(=O)C(=O)NNc1cc(N=CC2CC2(Cl)C(C)=O)nc[nH+]1", "atom": "N", "proton_affinity_kj_per_mol": 930.8}
{"ion_formed": "COC(=O)C(=[OH+])NNc1cc(N=CC2CC2(Cl)C(C)=O)ncn1", "atom": "O", "proton_affinity_kj_per_mol": 892.3}
{"ion_formed": "COC(=O)C(=O)N[NH2+]c1cc(N=CC2CC2(Cl)C(C)=O)ncn1", "atom": "N", "proton_affinity_kj_per_mol": 869.6}
{"ion_formed": "COC(=[OH+])C(=O)NNc1cc(N=CC2CC2(Cl)C(C)=O)ncn1", "atom": "O", "proton_affinity_kj_per_mol": 833.0}

C=CC=C(C(=O)CC#N)[N+](=O)[O-]:

{"ion_formed": "C=CC=C(C(=[OH+])CC#N)[N+](=O)[O-]", "atom": "O", "proton_affinity_kj_per_mol": 804.9}
{"ion_formed": "C=CC=C(C(=O)CC#[NH+])[N+](=O)[O-]", "atom": "N", "proton_affinity_kj_per_mol": 796.1}

N#CCC(=O)C=CC[N+](=O)[O-]:

{"ion_formed": "[NH+]#CCC(=O)C=CC[N+](=O)[O-]", "atom": "N", "proton_affinity_kj_per_mol": 784.6}
{"ion_formed": "N#CCC(=[OH+])C=CC[N+](=O)[O-]", "atom": "O", "proton_affinity_kj_per_mol": 776.7}

CC(=O)Oc1cnc(C(C)=O)nc1:

{"ion_formed": "CC(=O)Oc1cnc(C(C)=O)[nH+]c1", "atom": "N", "proton_affinity_kj_per_mol": 922.9}
{"ion_formed": "CC(=O)Oc1cnc(C(C)=[OH+])nc1", "atom": "O", "proton_affinity_kj_per_mol": 883.2}
{"ion_formed": "CC(=O)c1ncc(OC(C)=[OH+])cn1", "atom": "O", "proton_affinity_kj_per_mol": 775.6}

C#Cc1ccccc1S(C)(=O)=O:

{"ion_formed": "C#Cc1ccccc1S(C)(=O)=[OH+]", "atom": "O", "proton_affinity_kj_per_mol": 835.8}

N#CCC(Br)CCc1ccc(C(F)(F)F)cc1:

{"ion_formed": "[NH+]#CCC(Br)CCc1ccc(C(F)(F)F)cc1", "atom": "N", "proton_affinity_kj_per_mol": 790.9}

CCC(=O)Br:

{"ion_formed": "CCC(=[OH+])Br", "atom": "O", "proton_affinity_kj_per_mol": 748.9}